A distorted molecule, calculated positions (pm) and forces (nN, ±0.014). Atoms in the order of the SMILES, hydrogens last

O=C(Cc1ccco1)C[C@H](O)c1ccc(Cl)cc1:

Energy above the relaxed shape: 351 zJ

atom,x (pm),y (pm),z (pm),Fx (nN),Fy (nN),Fz (nN)
O1,29.0,-21.4,-271.6,-0.950,4.124,2.077
C2,2.3,82.1,-205.9,-0.719,-3.683,-0.289
C3,-142.4,133.6,-193.6,0.967,1.500,1.540
C4,-202.3,101.7,-54.8,4.850,8.368,-5.385
C5,-260.2,-2.6,-9.3,-4.238,-3.624,4.905
C6,-290.2,33.1,130.2,-2.199,-5.684,1.069
C7,-235.6,149.7,150.2,-1.641,4.328,6.954
O8,-190.8,209.5,45.4,2.665,-2.647,-7.030
C9,103.7,153.5,-122.7,-1.922,0.661,5.799
C10,215.8,67.1,-69.2,0.609,-3.336,-1.655
O11,292.8,12.6,-184.2,3.899,4.318,6.984
C12,166.5,-46.2,23.2,0.296,-1.881,-2.871
C13,79.1,-21.7,128.3,-0.203,3.114,0.895
C14,32.8,-116.5,214.3,3.220,-6.917,-3.837
C15,71.4,-259.6,183.7,-0.911,8.211,-1.712
Cl16,3.2,-376.5,278.3,-0.827,-2.654,1.685
C17,145.4,-283.7,68.1,-0.158,1.330,2.443
C18,197.2,-180.2,-10.0,-1.300,2.129,2.663
H19,-142.8,246.2,-208.1,-0.177,-2.116,0.073
H20,-194.1,81.6,-271.6,-1.134,-0.046,-0.521
H21,-296.7,-90.4,-58.9,0.586,-0.132,-0.355
H22,-345.9,-23.4,208.5,1.210,0.597,-1.632
H23,-235.2,214.6,239.7,-0.156,-1.170,-0.806
H24,147.1,227.1,-181.6,1.265,2.605,-1.833
H25,53.9,211.5,-26.0,1.427,-2.316,-4.257
H26,284.2,123.8,-9.3,0.821,1.005,-0.143
H27,230.8,-23.7,-237.3,-5.113,-3.035,-4.417
H28,47.5,82.5,148.9,0.382,-1.011,-0.330
H29,-35.8,-97.6,288.6,-1.905,0.673,2.546
H30,175.4,-382.7,55.2,0.563,-2.371,-1.086
H31,266.8,-200.8,-86.0,0.799,-0.339,-1.472